Calculated conformers (gas phase, atoms numbered as in the SMILES, hydrogens last, ±0.1 kcal/mol)

CC(C)/C=C\OCc1ccc(Cl)cc1:

conformer,shape,relative energy (kcal/mol)
1,C1-C2-C4-C5 -118°; C4-C5-O6-C7 -150°; C5-O6-C7-C8 69°; O6-C7-C8-C9 -139°,0.00
2,C1-C2-C4-C5 -123°; C4-C5-O6-C7 -144°; C5-O6-C7-C8 70°; O6-C7-C8-C9 -134°,0.03
3,C1-C2-C4-C5 -125°; C4-C5-O6-C7 170°; C5-O6-C7-C8 -67°; O6-C7-C8-C9 -40°,0.14
4,C1-C2-C4-C5 -121°; C4-C5-O6-C7 -128°; C5-O6-C7-C8 71°; O6-C7-C8-C9 67°,0.16
5,C1-C2-C4-C5 -128°; C4-C5-O6-C7 -171°; C5-O6-C7-C8 -68°; O6-C7-C8-C9 141°,0.37

OC[C@H](O)[C@H](O)Cc1ccncc1:

conformer,shape,relative energy (kcal/mol)
1,H14-O1-C2-C3 62°; O1-C2-C3-O4 47°; C2-C3-O4-H18 -33°; C2-C3-C5-O6 46°; C3-C5-O6-H20 175°; hydrogen bond O1-H···O6 1.99 Å; hydrogen bond O4-H···O1 2.13 Å,0.00
2,H14-O1-C2-C3 173°; O1-C2-C3-O4 -55°; C2-C3-O4-H18 44°; C2-C3-C5-O6 -58°; C3-C5-O6-H20 -176°; hydrogen bond O4-H···O1 2.17 Å,0.44
3,H14-O1-C2-C3 169°; O1-C2-C3-O4 -53°; C2-C3-O4-H18 42°; C2-C3-C5-O6 63°; C3-C5-O6-H20 47°; hydrogen bond O4-H···O1 2.13 Å; hydrogen bond O6-H···O4 2.20 Å,0.50
4,H14-O1-C2-C3 -164°; O1-C2-C3-O4 74°; C2-C3-O4-H18 -92°; C2-C3-C5-O6 75°; C3-C5-O6-H20 -58°; hydrogen bond O4-H···O6 2.15 Å; hydrogen bond O6-H···O1 1.97 Å,1.22
5,H14-O1-C2-C3 171°; O1-C2-C3-O4 -51°; C2-C3-O4-H18 40°; C2-C3-C5-O6 58°; C3-C5-O6-H20 49°; hydrogen bond O4-H···O1 2.07 Å; hydrogen bond O6-H···O4 2.25 Å,1.27

O=[N+]([O-])/N=C/C=C\OC(F)(F)F:

conformer,shape,relative energy (kcal/mol)
1,O1-N2-N4-C5 -148°; N4-C5-C6-C7 -179°; C6-C7-O8-C9 179°; C7-O8-C9-F10 -180°,0.00
2,O1-N2-N4-C5 -153°; N4-C5-C6-C7 4°; C6-C7-O8-C9 -180°; C7-O8-C9-F10 180°,3.65
3,O1-N2-N4-C5 148°; N4-C5-C6-C7 177°; C6-C7-O8-C9 -5°; C7-O8-C9-F10 -175°,5.41

O=[N+]([O-])/N=C\C=C/OC(F)(F)F:

conformer,shape,relative energy (kcal/mol)
1,O1-N2-N4-C5 -92°; N4-C5-C6-C7 -180°; C6-C7-O8-C9 -179°; C7-O8-C9-F10 -60°,0.00
2,O1-N2-N4-C5 -82°; N4-C5-C6-C7 -73°; C6-C7-O8-C9 162°; C7-O8-C9-F10 -59°,5.59
3,O1-N2-N4-C5 -92°; N4-C5-C6-C7 179°; C6-C7-O8-C9 0°; C7-O8-C9-F10 180°,5.78

O=[N+]([O-])/N=C\C=C\OC(F)(F)F:

conformer,shape,relative energy (kcal/mol)
1,O1-N2-N4-C5 -91°; N4-C5-C6-C7 180°; C6-C7-O8-C9 -180°; C7-O8-C9-F10 -180°,0.00
2,O1-N2-N4-C5 91°; N4-C5-C6-C7 179°; C6-C7-O8-C9 1°; C7-O8-C9-F10 -61°,1.06
3,O1-N2-N4-C5 91°; N4-C5-C6-C7 36°; C6-C7-O8-C9 -177°; C7-O8-C9-F10 -60°,3.28
4,O1-N2-N4-C5 -89°; N4-C5-C6-C7 -41°; C6-C7-O8-C9 -3°; C7-O8-C9-F10 -178°,4.77

CC(=O)CCC(=O)OCCO:

conformer,shape,relative energy (kcal/mol)
1,C1-C2-C4-C5 165°; C2-C4-C5-C6 -57°; C4-C5-C6-O7 165°; C5-C6-O8-C9 172°; C6-O8-C9-C10 -77°; hydrogen bond O11-H···O3 2.04 Å,0.00
2,C1-C2-C4-C5 169°; C2-C4-C5-C6 -65°; C4-C5-C6-O7 -17°; C5-C6-O8-C9 -176°; C6-O8-C9-C10 -75°; hydrogen bond O11-H···O7 1.90 Å,1.05
3,C1-C2-C4-C5 -168°; C2-C4-C5-C6 64°; C4-C5-C6-O7 20°; C5-C6-O8-C9 -179°; C6-O8-C9-C10 -178°,1.26
4,C1-C2-C4-C5 -168°; C2-C4-C5-C6 65°; C4-C5-C6-O7 20°; C5-C6-O8-C9 -180°; C6-O8-C9-C10 -176°,1.37
5,C1-C2-C4-C5 73°; C2-C4-C5-C6 56°; C4-C5-C6-O7 94°; C5-C6-O8-C9 175°; C6-O8-C9-C10 -85°; hydrogen bond O11-H···O3 1.94 Å,1.37